**Tautomeric equilibria, computed (gas phase, 298.15 K, machine-learned potential, ±0.02 eV)**

tautomer A: tautomer B; ΔH (A to B) (eV); ΔG (A to B) (eV)
C#CCC(=O)C=CCC=C: C#CCC(=O)CC=CC=C; -0.111; -0.123
C#CCC(=O)C=CCC=C: C#CC=C(O)CC=CC=C; 0.012; 0.016
C#CCC(=O)C=CCC=C: C#CCC(=O)C=CC=CC; -0.315; -0.339
C#CCC(=O)C=CCC=C: C#CC=C(O)C=CCC=C; 0.041; 0.043
C#CCC(=O)C=CCCO: C#CC=C(O)CC=CCO; 0.245; 0.240
C#CCC(=O)C=CCCO: C#CCC(=O)CC=CCO; 0.115; 0.087
C#CCC(=O)C=CCCO: C#CCC(O)=CC=CCO; 0.333; 0.323
C#CCC(=O)C=CCCO: C#CC=C(O)C=CCCO; 0.083; 0.074
C#CCC(=O)C=CCCl: C#CC=C(O)C=CCCl; 0.013; 0.034
C#CCC(=O)C=CCF: C#CC=C(O)C=CCF; 0.016; 0.044